Bond lengths and angles (calculated, isolated molecules, atoms numbered as in the SMILES, hydrogens last)

**C(C[C@@H]1CC[C@@H]2NCS[C@@H]2N1)Oc1nn[nH]n1**

bond     length (Å)
C1-C2    1.516
C2-C3    1.523
C3-C4    1.523
C4-C5    1.527
C5-C6    1.524
C6-N7    1.460
N7-C8    1.441
C8-S9    1.870
S9-C10   1.803
C10-N11  1.455
C1-O12   1.444
O12-C13  1.326
C13:N14  1.351
N14:N15  1.316
N15:N16  1.310
N16:N17  1.327
N11-C3   1.464
N17:C13  1.327
C10-C6   1.539

angle       value (degrees)
C2-C1-O12   111.9
C1-C2-C3    114.8
C2-C3-C4    112.5
C2-C3-N11   110.2
C4-C3-N11   106.4
C3-C4-C5    110.1
C4-C5-C6    113.4
C5-C6-N7    113.6
C5-C6-C10   112.1
N7-C6-C10   105.9
C6-N7-C8    106.6
N7-C8-S9    108.2
C8-S9-C10   90.8
S9-C10-N11  110.7

**C(/C[C@@H]1CCSC1)=N/c1cnco1**

bond     length (Å)
C1-C2    1.502
C2-C3    1.532
C3-C4    1.525
C4-C5    1.521
C5-S6    1.826
S6-C7    1.822
C1=N8    1.281
N8-C9    1.366
C9:C10   1.358
C10:N11  1.385
N11:C12  1.290
C12:O13  1.351
C7-C3    1.525
O13:C9   1.386

angle       value (degrees)
C2-C1-N8    129.5
C1-C2-C3    111.8
C2-C3-C4    113.9
C2-C3-C7    111.5
C4-C3-C7    105.7
C3-C4-C5    106.3
C4-C5-S6    105.9
C5-S6-C7    93.9
S6-C7-C3    106.5
C1-N8-C9    125.2
N8-C9-C10   128.7
N8-C9-O13   124.4
C10-C9-O13  106.9
C9-C10-N11  109.8

**C(/C[C@@H]1CCSC1)=N\c1cnco1**

bond     length (Å)
C1-C2    1.494
C2-C3    1.523
C3-C4    1.527
C4-C5    1.526
C5-S6    1.825
S6-C7    1.827
C1=N8    1.278
N8-C9    1.372
C9:C10   1.355
C10:N11  1.389
N11:C12  1.289
C12:O13  1.352
C7-C3    1.528
O13:C9   1.378

angle       value (degrees)
C2-C1-N8    121.8
C1-C2-C3    114.8
C2-C3-C4    111.6
C2-C3-C7    111.5
C4-C3-C7    104.7
C3-C4-C5    107.2
C4-C5-S6    105.9
C5-S6-C7    94.1
S6-C7-C3    106.2
C1-N8-C9    119.7
N8-C9-C10   130.7
N8-C9-O13   121.9
C10-C9-O13  107.5
C9-C10-N11  109.4

**C(CC1CCSCC1)C[C@@H]1C[C@@H]2CSCNCC[C@@H]2CCN1**

bond     length (Å)
C1-C2    1.524
C2-C3    1.530
C3-C4    1.532
C4-C5    1.523
C5-S6    1.809
S6-C7    1.809
C7-C8    1.522
C1-C9    1.527
C9-C10   1.528
C10-C11  1.534
C11-C12  1.536
C12-C13  1.531
C13-S14  1.811
S14-C15  1.853
C15-N16  1.426
N16-C17  1.451
C17-C18  1.534
C18-C19  1.540
C19-C20  1.544
C20-C21  1.534
C21-N22  1.459
C8-C3    1.533
N22-C10  1.460
C19-C12  1.538

angle        value (degrees)
C2-C1-C9     113.4
C1-C2-C3     114.3
C2-C3-C4     111.1
C2-C3-C8     113.3
C4-C3-C8     110.5
C3-C4-C5     113.6
C4-C5-S6     112.8
C5-S6-C7     98.9
S6-C7-C8     112.5
C7-C8-C3     113.6
C1-C9-C10    115.5
C9-C10-C11   112.4
C9-C10-N22   106.9
C11-C10-N22  115.7

**C(CC1CCSCC1)C[C@@H]1C[C@H]2CSCNCC[C@@H]2CCN1**

bond     length (Å)
C1-C2    1.523
C2-C3    1.527
C3-C4    1.528
C4-C5    1.521
C5-S6    1.806
S6-C7    1.805
C7-C8    1.522
C1-C9    1.526
C9-C10   1.526
C10-C11  1.537
C11-C12  1.537
C12-C13  1.528
C13-S14  1.815
S14-C15  1.820
C15-N16  1.443
N16-C17  1.463
C17-C18  1.535
C18-C19  1.540
C19-C20  1.535
C20-C21  1.527
C21-N22  1.458
C8-C3    1.528
N22-C10  1.459
C19-C12  1.541

angle        value (degrees)
C2-C1-C9     113.2
C1-C2-C3     114.3
C2-C3-C4     110.0
C2-C3-C8     111.8
C4-C3-C8     111.3
C3-C4-C5     113.4
C4-C5-S6     112.5
C5-S6-C7     97.2
S6-C7-C8     112.9
C7-C8-C3     113.0
C1-C9-C10    114.9
C9-C10-C11   110.6
C9-C10-N22   109.2
C11-C10-N22  114.9

**C(CC1CCSCC1)C[C@@H]1C[C@H]2CSCNCC[C@H]2CCN1**

bond     length (Å)
C1-C2    1.527
C2-C3    1.529
C3-C4    1.528
C4-C5    1.521
C5-S6    1.806
S6-C7    1.806
C7-C8    1.522
C1-C9    1.521
C9-C10   1.527
C10-C11  1.530
C11-C12  1.536
C12-C13  1.541
C13-S14  1.821
S14-C15  1.834
C15-N16  1.442
N16-C17  1.463
C17-C18  1.532
C18-C19  1.540
C19-C20  1.534
C20-C21  1.529
C21-N22  1.457
C8-C3    1.527
N22-C10  1.464
C19-C12  1.544

angle        value (degrees)
C2-C1-C9     113.9
C1-C2-C3     115.6
C2-C3-C4     109.6
C2-C3-C8     112.0
C4-C3-C8     111.6
C3-C4-C5     113.3
C4-C5-S6     112.4
C5-S6-C7     97.3
S6-C7-C8     113.0
C7-C8-C3     112.8
C1-C9-C10    112.8
C9-C10-C11   110.5
C9-C10-N22   109.2
C11-C10-N22  111.3